Conformers of N[C@@](O)(Cc1ccc(Cl)cc1)[C@H]1CO1, computed (gas phase, atoms numbered as in the SMILES, hydrogens last, ±0.1 kcal/mol)

| conformer | shape | energy above the lowest (kcal/mol) |
| --- | --- | --- |
| 1 | H15-N1-C2-O3 53°; N1-C2-O3-H17 -159°; N1-C2-C4-C5 -57°; C2-C4-C5-C6 -81°; N1-C2-C12-C13 87°; hydrogen bond O3-H···O14 2.15 Å | 0.00 |
| 2 | H15-N1-C2-O3 53°; N1-C2-O3-H17 -163°; N1-C2-C4-C5 -180°; C2-C4-C5-C6 85°; N1-C2-C12-C13 84°; hydrogen bond O3-H···O14 2.21 Å | 0.41 |
| 3 | H15-N1-C2-O3 59°; N1-C2-O3-H17 -165°; N1-C2-C4-C5 68°; C2-C4-C5-C6 99°; N1-C2-C12-C13 91°; hydrogen bond O3-H···O14 2.22 Å | 0.78 |
| 4 | H15-N1-C2-O3 71°; N1-C2-O3-H17 -62°; N1-C2-C4-C5 70°; C2-C4-C5-C6 -76°; N1-C2-C12-C13 -26° | 0.85 |
| 5 | H15-N1-C2-O3 63°; N1-C2-O3-H17 179°; N1-C2-C4-C5 -178°; C2-C4-C5-C6 86°; N1-C2-C12-C13 -35° | 2.06 |